Tautomers, computed (gas phase, 298.15 K, from a machine-learned potential, ±0.3 kcal/mol)

tautomer A: tautomer B, ΔH (A to B) (kcal/mol), ΔG (A to B) (kcal/mol)
CC(C)C=CCC=O: CC(C)C=CC=CO, 3.8, 4.3
CCC=CCC=O: CCC=CC=CO, 3.8, 4.4